## Computed bonds broken and formed (gas phase, 298.15 K, bond dissociation enthalpies in kcal/mol, machine-learned potential, ±0.5 kcal/mol)

FC(F)(F)C1CCCCCO1 + hydrogen chloride, Cl → ClC1CCCCCO1 + fluoroform, FC(F)F; broken C-C in FC(F)(F)C1CCCCCO1 94.0, Cl-H in hydrogen chloride, Cl 103.0; formed C-Cl in ClC1CCCCCO1 81.6, C-H in fluoroform, FC(F)F 106.6; ΔH 197.0 - 188.2 = 8.8 kcal/mol